## Geometry, computed (isolated molecules, Å, at the energy minimum)

43
C13H21N3O5S
C -0.4508 1.2025 -0.5880
H 1.6377 1.2323 -0.1551
H -0.1401 1.7790 -3.2193
H 0.0434 -2.0822 -0.9168
H 0.2922 3.4654 -2.9068
C -2.2694 -0.6986 -0.5723
H -2.0393 -2.4224 0.6666
N 6.8104 -0.4491 1.2059
H 0.0958 3.1140 0.7436
H -2.6258 -1.4215 -1.3117
H -5.2447 0.0457 2.0285
O -4.2870 -1.0881 0.5768
C -5.4869 -0.6239 1.2077
H 2.4008 -2.1035 1.2045
C 0.9000 0.4992 -0.4770
C 4.5544 -0.6457 0.8867
C 0.3583 2.4529 -2.5191
O -0.0772 2.4119 1.3868
H -1.8464 2.0190 0.5982
C -1.4967 0.3759 -1.3452
O 3.2753 -0.2709 0.8587
H 1.1899 0.1555 -1.4742
H 2.6011 -1.6634 -0.5083
C 5.6003 0.1578 1.2733
H 1.4102 2.1745 -2.4402
H 0.7236 -0.3266 1.4852
H -1.5075 -0.9389 1.4351
C 2.3345 -1.2830 0.4848
O -3.8267 1.0467 0.0827
H -2.2180 1.0777 -1.7638
O -0.2820 2.4670 -1.2587
H 5.5168 1.1773 1.6083
H -5.9857 -1.5143 1.5722
H 0.2468 -2.6966 0.7083
H -0.9907 -0.1043 -2.1829
N -0.9660 1.5243 0.7184
S 5.1968 -2.1683 0.4521
C -0.0460 -1.8097 0.1407
C 0.9407 -0.6880 0.4774
C -3.5227 -0.1209 0.0512
H -6.1109 -0.0981 0.4901
C -1.4969 -1.4936 0.4976
N 6.7885 -1.6669 0.7980
SMILES: COC(=O)[C@@H]1CC[C@@H](COc2cnns2)C[C@@](NO)(OC)C1

43
C13H21N3O5S
C -2.9765 3.0838 -3.4133
H -2.8383 4.1083 -3.0788
H -0.1182 -3.4208 0.9045
H 0.1424 1.6201 4.3124
H -0.9784 2.1728 3.0611
H 2.4729 1.8574 0.9221
C 0.5953 1.1652 1.0583
S 2.1033 -5.2045 1.2515
N 3.7128 -5.7473 -0.5495
H -1.3855 -2.2666 -0.7542
H -2.5779 -0.2261 -0.3264
C 0.0019 -1.2855 0.5687
H -3.9869 2.7647 -3.1706
H 3.4867 -4.0712 -1.8208
O -2.8457 2.8899 -0.8109
H 1.1597 -2.5937 1.8339
C 2.2427 -4.0763 -0.0243
H -0.9302 2.6313 0.7597
O -2.0201 2.2217 -2.7866
C 0.0726 2.0058 3.2991
H -0.6776 -1.0902 1.4041
C -1.7252 -0.1795 -1.0096
H -0.0712 -1.4396 -1.5613
C 3.1764 -4.5563 -0.9114
H 1.9220 -0.4732 1.1523
H 1.4386 -0.0746 -0.4869
C -0.8011 1.5641 0.5965
C 1.0698 -0.1891 0.5318
O 0.6531 1.0054 2.4719
H 0.6084 2.9487 3.2276
O 1.5785 -2.9280 -0.1598
N 3.2683 -6.2337 0.5530
N 1.5714 2.1152 0.5302
H -2.1208 -0.2873 -2.0205
C 0.6327 -2.6260 0.8763
O 1.3411 3.4302 1.0608
C -2.0772 2.2107 -1.4440
H -1.5330 1.0669 1.2334
H 1.2774 3.9655 0.2673
H -0.1877 1.2765 -1.4654
C -0.7870 -1.3518 -0.7411
H -2.7924 2.9987 -4.4779
C -1.0966 1.2183 -0.8632
SMILES: COC(=O)[C@@H]1CC[C@@H](COc2cnns2)C[C@](NO)(OC)C1

43
C13H21N3O5S
O -0.1098 3.2624 -1.0884
H 0.7399 -1.8258 -2.4502
C -2.0945 -2.6425 -2.1168
O -0.0978 -2.1970 3.4255
H -1.3599 -3.2228 -2.6730
C 0.7040 1.1319 -0.3729
H -1.2347 -2.4082 0.4322
O 0.9592 -3.4141 1.8702
H -1.7155 -0.7368 0.6792
C 0.3282 -1.1796 1.3098
C -0.0442 -3.3489 4.2791
C 0.3238 0.1766 2.0012
S -1.2362 5.5563 -1.7905
C -0.8872 -1.3789 0.3798
H 1.5280 2.3572 -1.9596
H -0.9984 1.4777 0.8837
H -3.0120 -2.5690 -2.6937
H 1.7859 3.0015 -0.3192
H 0.9884 -3.6339 4.4587
O 0.5061 -3.2239 -1.1203
H -0.5691 -4.1806 3.8179
H 1.0217 -3.3344 -0.3104
C 1.2140 5.1179 -2.0218
O -1.6675 -1.3045 -1.9144
H 0.2080 0.4397 -2.3559
C 1.0827 2.4729 -0.9680
C -0.2185 0.3942 -1.3492
C 0.0734 4.4845 -1.5906
N 0.6545 -1.8338 -1.4395
N 0.9939 6.3846 -2.4751
H 0.4493 2.2470 1.4628
H -2.3033 -3.1586 -1.1796
H -0.4346 0.1961 2.7836
C -0.5397 -1.0770 -1.0770
H 1.6479 0.5860 -0.2817
H -0.5281 -3.0491 5.2009
N -0.2268 6.7707 -2.4244
H 1.2882 0.3193 2.4937
C 0.4486 -2.3722 2.2201
H 2.2136 4.7202 -2.0325
C 0.0734 1.3245 1.0163
H -1.1727 0.9187 -1.3955
H 1.2177 -1.2484 0.6855
SMILES: COC(=O)[C@@H]1CC[C@H](COc2cnns2)C[C@](NO)(OC)C1

23
C9H10F3N
H 0.0046 -2.9510 0.2212
C -1.3760 -1.5937 -0.7005
F -3.2115 -2.9119 -0.0328
H -2.5410 0.0074 -1.5220
H -0.9799 1.7531 -0.8775
N 1.3678 1.3975 0.3710
F -3.1203 -2.3234 -2.0983
C 0.9324 2.7782 0.3325
C -0.2083 -1.9195 -0.0204
C -2.3638 -2.6579 -1.0455
H 3.0144 1.9524 1.4945
H 1.5863 -1.2268 0.8760
C -1.6356 -0.2620 -0.9981
H 3.0348 0.2765 0.9749
C 0.4521 0.4170 0.0422
C 2.3930 1.0751 1.3418
H 0.0977 2.9756 1.0148
H 1.9763 0.7684 2.3077
C -0.7425 0.7310 -0.6308
H 1.7677 3.4137 0.6107
H 0.6278 3.0570 -0.6743
F -1.7674 -3.8216 -1.3376
C 0.6914 -0.9350 0.3508
SMILES: CN(C)c1ccc(C(F)(F)F)cc1

20
C9H9NO
C 0.0418 -0.5733 0.9810
H -1.0215 -1.5445 -0.6240
H 1.7659 -1.5009 1.8661
H -0.2287 -0.0395 1.8977
N 1.4148 -3.2417 -0.7366
H -2.0715 -1.0915 0.7192
C 0.8848 0.4129 0.1737
H 0.5114 4.6511 -1.4451
H 0.2997 0.4514 -1.8432
C 0.0079 1.0015 -0.9409
C 1.1811 -2.6248 0.2127
C -1.2104 -0.7794 0.1324
H 0.2769 -2.4272 2.0788
H -2.0848 0.5397 -1.3962
H -1.8152 1.3032 0.1695
C 0.3658 3.6089 -1.3061
C 0.8409 -1.8104 1.3805
C 0.2127 2.4238 -1.1546
O 2.0421 0.6596 0.3773
C -1.4136 0.5810 -0.5425
SMILES: C#C[C@@H]1CC[C@@H](CC#N)C1=O

20
C9H9NO
H -2.5628 0.0537 -0.6164
C -1.4225 -2.9061 0.7409
C 2.0769 0.3430 -0.3648
C 0.6707 0.7873 0.0185
H -1.9680 1.5249 0.1589
H 2.7552 0.4946 0.4738
O 0.8855 -0.1304 2.2570
C 2.5687 1.0827 -1.5261
H -1.8297 0.0122 2.0357
C 0.2023 0.0951 1.2947
H -0.4784 1.2383 -1.7920
H 0.6850 1.8582 0.2485
H 2.0802 -0.7215 -0.6022
C -1.2860 -0.2740 1.1366
N 2.9205 1.6839 -2.4486
C -0.4425 0.5077 -0.9877
H -1.4744 -3.9552 0.5866
H -0.2969 -0.4795 -1.4320
C -1.3772 -1.7186 0.9404
C -1.7066 0.5034 -0.1216
SMILES: C#C[C@@H]1CC[C@H](CC#N)C1=O